Computed bond strengths (gas phase, 298.15 K, machine-learned potential, ±0.018 eV)

NCCNCCl

{"bond": "C-C", "radicals_formed": "[CH2]N + [CH2]NCCl", "bond_dissociation_enthalpy_ev": 3.341}
{"bond": "C-Cl", "radicals_formed": "[CH2]NCCN + [Cl]", "bond_dissociation_enthalpy_ev": 3.494}
{"bond": "C-N", "radicals_formed": "[NH]CCN + [CH2]Cl", "bond_dissociation_enthalpy_ev": 3.703}
{"bond": "C-N", "radicals_formed": "[NH2] + [CH2]CNCCl", "bond_dissociation_enthalpy_ev": 3.722}
{"bond": "C-N", "radicals_formed": "[CH2]CN + [NH]CCl", "bond_dissociation_enthalpy_ev": 3.797}
{"bond": "C-H", "radicals_formed": "N[CH]CNCCl + [H]", "bond_dissociation_enthalpy_ev": 3.918}
{"bond": "C-H", "radicals_formed": "NC[CH]NCCl + [H]", "bond_dissociation_enthalpy_ev": 3.999}
{"bond": "C-H", "radicals_formed": "NCCN[CH]Cl + [H]", "bond_dissociation_enthalpy_ev": 4.146}
{"bond": "N-H", "radicals_formed": "NCC[N]CCl + [H]", "bond_dissociation_enthalpy_ev": 4.275}
{"bond": "N-H", "radicals_formed": "[NH]CCNCCl + [H]", "bond_dissociation_enthalpy_ev": 4.283}

NCCNCO

{"bond": "C-C", "radicals_formed": "[CH2]N + [CH2]NCO", "bond_dissociation_enthalpy_ev": 3.375}
{"bond": "C-N", "radicals_formed": "[NH]CCN + [CH2]O", "bond_dissociation_enthalpy_ev": 3.761}
{"bond": "C-N", "radicals_formed": "[CH2]CN + [NH]CO", "bond_dissociation_enthalpy_ev": 3.782}
{"bond": "C-N", "radicals_formed": "[NH2] + [CH2]CNCO", "bond_dissociation_enthalpy_ev": 3.869}
{"bond": "C-H", "radicals_formed": "N[CH]CNCO + [H]", "bond_dissociation_enthalpy_ev": 4.041}
{"bond": "C-O", "radicals_formed": "[CH2]NCCN + [OH]", "bond_dissociation_enthalpy_ev": 4.044}
{"bond": "C-H", "radicals_formed": "NCCN[CH]O + [H]", "bond_dissociation_enthalpy_ev": 4.062}
{"bond": "C-H", "radicals_formed": "NC[CH]NCO + [H]", "bond_dissociation_enthalpy_ev": 4.085}
{"bond": "N-H", "radicals_formed": "NCC[N]CO + [H]", "bond_dissociation_enthalpy_ev": 4.252}
{"bond": "N-H", "radicals_formed": "[NH]CCNCO + [H]", "bond_dissociation_enthalpy_ev": 4.395}
{"bond": "O-H", "radicals_formed": "NCCNC[O] + [H]", "bond_dissociation_enthalpy_ev": 4.637}

NCCNCS

{"bond": "C-S", "radicals_formed": "[CH2]NCCN + [SH]", "bond_dissociation_enthalpy_ev": 2.959}
{"bond": "C-C", "radicals_formed": "[CH2]N + [CH2]NCS", "bond_dissociation_enthalpy_ev": 3.291}
{"bond": "C-N", "radicals_formed": "[NH]CCN + [CH2]S", "bond_dissociation_enthalpy_ev": 3.382}
{"bond": "C-N", "radicals_formed": "[CH2]CN + [NH]CS", "bond_dissociation_enthalpy_ev": 3.683}
{"bond": "C-N", "radicals_formed": "[NH2] + [CH2]CNCS", "bond_dissociation_enthalpy_ev": 3.753}
{"bond": "S-H", "radicals_formed": "NCCNC[S] + [H]", "bond_dissociation_enthalpy_ev": 3.782}
{"bond": "C-H", "radicals_formed": "NCCN[CH]S + [H]", "bond_dissociation_enthalpy_ev": 3.935}
{"bond": "C-H", "radicals_formed": "N[CH]CNCS + [H]", "bond_dissociation_enthalpy_ev": 3.941}
{"bond": "C-H", "radicals_formed": "NC[CH]NCS + [H]", "bond_dissociation_enthalpy_ev": 4.017}
{"bond": "N-H", "radicals_formed": "NCC[N]CS + [H]", "bond_dissociation_enthalpy_ev": 4.184}
{"bond": "N-H", "radicals_formed": "[NH]CCNCS + [H]", "bond_dissociation_enthalpy_ev": 4.357}

NCCNCc1ccccc1

{"bond": "C-N", "radicals_formed": "[NH]CCN + [CH2]c1ccccc1", "bond_dissociation_enthalpy_ev": 3.063}
{"bond": "C-C", "radicals_formed": "[CH2]N + [CH2]NCc1ccccc1", "bond_dissociation_enthalpy_ev": 3.311}
{"bond": "C-H", "radicals_formed": "NCCN[CH]c1ccccc1 + [H]", "bond_dissociation_enthalpy_ev": 3.517}
{"bond": "C-N", "radicals_formed": "[CH2]CN + [NH]Cc1ccccc1", "bond_dissociation_enthalpy_ev": 3.683}
{"bond": "C-N", "radicals_formed": "[NH2] + [CH2]CNCc1ccccc1", "bond_dissociation_enthalpy_ev": 3.770}
{"bond": "C-H", "radicals_formed": "NC[CH]NCc1ccccc1 + [H]", "bond_dissociation_enthalpy_ev": 3.956}
{"bond": "C-H", "radicals_formed": "N[CH]CNCc1ccccc1 + [H]", "bond_dissociation_enthalpy_ev": 3.980}
{"bond": "C-C", "radicals_formed": "[CH2]NCCN + [c]1ccccc1", "bond_dissociation_enthalpy_ev": 4.112}
{"bond": "N-H", "radicals_formed": "NCC[N]Cc1ccccc1 + [H]", "bond_dissociation_enthalpy_ev": 4.152}
{"bond": "N-H", "radicals_formed": "[NH]CCNCc1ccccc1 + [H]", "bond_dissociation_enthalpy_ev": 4.318}
{"bond": "C-H", "radicals_formed": "NCCNCc1c[c]ccc1 + [H]", "bond_dissociation_enthalpy_ev": 4.866}
{"bond": "C-H", "radicals_formed": "NCCNCc1cc[c]cc1 + [H]", "bond_dissociation_enthalpy_ev": 4.888}
{"bond": "C-H", "radicals_formed": "NCCNCc1[c]cccc1 + [H]", "bond_dissociation_enthalpy_ev": 4.897}

NCNCC(N)=O

{"bond": "C-N", "radicals_formed": "[CH2]N + [NH]CC(N)=O", "bond_dissociation_enthalpy_ev": 3.368}
{"bond": "C-N", "radicals_formed": "[NH]CN + [CH2]C(N)=O", "bond_dissociation_enthalpy_ev": 3.480}
{"bond": "C-C", "radicals_formed": "[CH2]NCN + N[C]=O", "bond_dissociation_enthalpy_ev": 3.525}
{"bond": "C-N", "radicals_formed": "[NH2] + [CH2]NCC(N)=O", "bond_dissociation_enthalpy_ev": 3.539}
{"bond": "C-H", "radicals_formed": "NCN[CH]C(N)=O + [H]", "bond_dissociation_enthalpy_ev": 3.734}
{"bond": "C-H", "radicals_formed": "N[CH]NCC(N)=O + [H]", "bond_dissociation_enthalpy_ev": 3.959}
{"bond": "N-H", "radicals_formed": "NC[N]CC(N)=O + [H]", "bond_dissociation_enthalpy_ev": 4.052}
{"bond": "C-N", "radicals_formed": "NCNC[C]=O + [NH2]", "bond_dissociation_enthalpy_ev": 4.297}
{"bond": "N-H", "radicals_formed": "[NH]CNCC(N)=O + [H]", "bond_dissociation_enthalpy_ev": 4.322}
{"bond": "N-H", "radicals_formed": "[NH]C(=O)CNCN + [H]", "bond_dissociation_enthalpy_ev": 4.965}

NCNCC=O

{"bond": "C-H", "radicals_formed": "NCN[CH]C=O + [H]", "bond_dissociation_enthalpy_ev": 3.190}
{"bond": "C-N", "radicals_formed": "[NH]CN + [CH2]C=O", "bond_dissociation_enthalpy_ev": 3.272}
{"bond": "C-C", "radicals_formed": "[CH2]NCN + [CH]=O", "bond_dissociation_enthalpy_ev": 3.314}
{"bond": "C-N", "radicals_formed": "[CH2]N + [NH]CC=O", "bond_dissociation_enthalpy_ev": 3.421}
{"bond": "C-N", "radicals_formed": "[NH2] + [CH2]NCC=O", "bond_dissociation_enthalpy_ev": 3.517}
{"bond": "C-H", "radicals_formed": "NCNC[C]=O + [H]", "bond_dissociation_enthalpy_ev": 3.844}
{"bond": "C-H", "radicals_formed": "N[CH]NCC=O + [H]", "bond_dissociation_enthalpy_ev": 3.983}
{"bond": "N-H", "radicals_formed": "NC[N]CC=O + [H]", "bond_dissociation_enthalpy_ev": 4.199}
{"bond": "N-H", "radicals_formed": "[NH]CNCC=O + [H]", "bond_dissociation_enthalpy_ev": 4.410}

NCNCCc1ccccc1

{"bond": "C-C", "radicals_formed": "[CH2]NCN + [CH2]c1ccccc1", "bond_dissociation_enthalpy_ev": 3.075}
{"bond": "C-N", "radicals_formed": "[CH2]N + [NH]CCc1ccccc1", "bond_dissociation_enthalpy_ev": 3.421}
{"bond": "C-N", "radicals_formed": "[NH2] + [CH2]NCCc1ccccc1", "bond_dissociation_enthalpy_ev": 3.484}
{"bond": "C-N", "radicals_formed": "[NH]CN + [CH2]Cc1ccccc1", "bond_dissociation_enthalpy_ev": 3.613}
{"bond": "C-H", "radicals_formed": "NCNC[CH]c1ccccc1 + [H]", "bond_dissociation_enthalpy_ev": 3.892}
{"bond": "C-H", "radicals_formed": "NCN[CH]Cc1ccccc1 + [H]", "bond_dissociation_enthalpy_ev": 3.980}
{"bond": "C-H", "radicals_formed": "N[CH]NCCc1ccccc1 + [H]", "bond_dissociation_enthalpy_ev": 3.996}
{"bond": "N-H", "radicals_formed": "NC[N]CCc1ccccc1 + [H]", "bond_dissociation_enthalpy_ev": 4.098}
{"bond": "N-H", "radicals_formed": "[NH]CNCCc1ccccc1 + [H]", "bond_dissociation_enthalpy_ev": 4.388}
{"bond": "C-C", "radicals_formed": "[CH2]CNCN + [c]1ccccc1", "bond_dissociation_enthalpy_ev": 4.515}
{"bond": "C-H", "radicals_formed": "NCNCCc1[c]cccc1 + [H]", "bond_dissociation_enthalpy_ev": 4.876}
{"bond": "C-H", "radicals_formed": "NCNCCc1c[c]ccc1 + [H]", "bond_dissociation_enthalpy_ev": 4.877}
{"bond": "C-H", "radicals_formed": "NCNCCc1cc[c]cc1 + [H]", "bond_dissociation_enthalpy_ev": 4.895}

NCNCO

{"bond": "C-N", "radicals_formed": "[CH2]N + [NH]CO", "bond_dissociation_enthalpy_ev": 3.441}
{"bond": "C-N", "radicals_formed": "[NH2] + [CH2]NCO", "bond_dissociation_enthalpy_ev": 3.502}
{"bond": "C-N", "radicals_formed": "[NH]CN + [CH2]O", "bond_dissociation_enthalpy_ev": 3.650}
{"bond": "C-H", "radicals_formed": "N[CH]NCO + [H]", "bond_dissociation_enthalpy_ev": 3.955}
{"bond": "C-O", "radicals_formed": "[CH2]NCN + [OH]", "bond_dissociation_enthalpy_ev": 3.984}
{"bond": "C-H", "radicals_formed": "NCN[CH]O + [H]", "bond_dissociation_enthalpy_ev": 4.110}
{"bond": "N-H", "radicals_formed": "NC[N]CO + [H]", "bond_dissociation_enthalpy_ev": 4.244}
{"bond": "N-H", "radicals_formed": "[NH]CNCO + [H]", "bond_dissociation_enthalpy_ev": 4.345}
{"bond": "O-H", "radicals_formed": "NCNC[O] + [H]", "bond_dissociation_enthalpy_ev": 4.550}